**Effects of one substituent (calculated, gas phase, 298.15 K, ±0.02 eV)**

Addition of bromine to the C=C bond with BrBr:

substituent: molecule; product; reaction enthalpy (eV)
cyclobutyl: C1=CC(C2CCC2)CO1; BrC1OCC(C2CCC2)C1Br; -1.287
2-oxopropyl: CC(=O)CC1C=COC1; CC(=O)CC1COC(Br)C1Br; -1.276
ethyl: CCC1C=COC1; CCC1COC(Br)C1Br; -1.251
2-furyl: C1=CC(c2ccco2)CO1; BrC1OCC(c2ccco2)C1Br; -1.246
dimethylphosphino: CP(C)C1C=COC1; CP(C)C1COC(Br)C1Br; -1.240
methoxymethyl: COCC1C=COC1; COCC1COC(Br)C1Br; -1.235
propargyl: C#CCC1C=COC1; C#CCC1COC(Br)C1Br; -1.230
acetyl: CC(=O)C1C=COC1; CC(=O)C1COC(Br)C1Br; -1.225
fluoromethyl: FCC1C=COC1; FCC1COC(Br)C1Br; -1.208
ethynyl: C#CC1C=COC1; C#CC1COC(Br)C1Br; -1.196
4-(trifluoromethyl)phenyl: FC(F)(F)c1ccc(C2C=COC2)cc1; FC(F)(F)c1ccc(C2COC(Br)C2Br)cc1; -1.192
phenyl: C1=CC(c2ccccc2)CO1; BrC1OCC(c2ccccc2)C1Br; -1.189
4-nitrophenyl: O=[N+]([O-])c1ccc(C2C=COC2)cc1; O=[N+]([O-])c1ccc(C2COC(Br)C2Br)cc1; -1.178
methoxy: COC1C=COC1; COC1COC(Br)C1Br; -1.158
hydroxy: OC1C=COC1; OC1COC(Br)C1Br; -1.152
methylthio: CSC1C=COC1; CSC1COC(Br)C1Br; -1.117
trifluoromethyl: FC(F)(F)C1C=COC1; FC(F)(F)C1COC(Br)C1Br; -1.074
trifluoromethoxy: FC(F)(F)OC1C=COC1; FC(F)(F)OC1COC(Br)C1Br; -1.045
nitro: O=[N+]([O-])C1C=COC1; O=[N+]([O-])C1COC(Br)C1Br; -1.028
methylsulfonyl: CS(=O)(=O)C1C=COC1; CS(=O)(=O)C1COC(Br)C1Br; -1.010

Bond dissociation enthalpy:

substituent: molecule; product; bond dissociation enthalpy (eV)
H: O=C(CO)c1ccccc1; O=[C]c1ccccc1 + [CH2]O; 3.594
methyl: Cc1cccc(C(=O)CO)c1; Cc1cccc([C]=O)c1 + [CH2]O; 3.596
ethyl: CCc1cccc(C(=O)CO)c1; CCc1cccc([C]=O)c1 + [CH2]O; 3.598
vinyl: C=Cc1cccc(C(=O)CO)c1; C=Cc1cccc([C]=O)c1 + [CH2]O; 3.599
chloro: O=C(CO)c1cccc(Cl)c1; O=[C]c1cccc(Cl)c1 + [CH2]O; 3.600
tert-butyl: CC(C)(C)c1cccc(C(=O)CO)c1; CC(C)(C)c1cccc([C]=O)c1 + [CH2]O; 3.600
cyclopropyl: O=C(CO)c1cccc(C2CC2)c1; O=[C]c1cccc(C2CC2)c1 + [CH2]O; 3.600
phenyl: O=C(CO)c1cccc(-c2ccccc2)c1; O=[C]c1cccc(-c2ccccc2)c1 + [CH2]O; 3.601
aminomethyl: NCc1cccc(C(=O)CO)c1; NCc1cccc([C]=O)c1 + [CH2]O; 3.603
methylthio: CSc1cccc(C(=O)CO)c1; CSc1cccc([C]=O)c1 + [CH2]O; 3.603
acetyl: CC(=O)c1cccc(C(=O)CO)c1; CC(=O)c1cccc([C]=O)c1 + [CH2]O; 3.604
fluoro: O=C(CO)c1cccc(F)c1; O=[C]c1cccc(F)c1 + [CH2]O; 3.604
amino: Nc1cccc(C(=O)CO)c1; Nc1cccc([C]=O)c1 + [CH2]O; 3.604
methoxy: COc1cccc(C(=O)CO)c1; COc1cccc([C]=O)c1 + [CH2]O; 3.606
trifluoromethyl: O=C(CO)c1cccc(C(F)(F)F)c1; O=[C]c1cccc(C(F)(F)F)c1 + [CH2]O; 3.608
formyl: O=Cc1cccc(C(=O)CO)c1; O=[C]c1cccc(C=O)c1 + [CH2]O; 3.608
cyano: N#Cc1cccc(C(=O)CO)c1; N#Cc1cccc([C]=O)c1 + [CH2]O; 3.608
hydroxy: O=C(CO)c1cccc(O)c1; O=[C]c1cccc(O)c1 + [CH2]O; 3.609
methoxycarbonyl: COC(=O)c1cccc(C(=O)CO)c1; COC(=O)c1cccc([C]=O)c1 + [CH2]O; 3.611
acetamido: CC(=O)Nc1cccc(C(=O)CO)c1; CC(=O)Nc1cccc([C]=O)c1 + [CH2]O; 3.615

substituent: molecule; product; bond dissociation enthalpy (eV)
4-fluorophenyl: COC(=O)C(O)(C#N)Cc1ccc(F)cc1; COC(=O)C(O)(C#N)[CH]c1ccc(F)cc1 + [H]; 4.027
tert-butyl: COC(=O)C(O)(C#N)CC(C)(C)C; COC(=O)C(O)(C#N)[CH]C(C)(C)C + [H]; 4.327
chloro: COC(=O)C(O)(C#N)CCl; COC(=O)C(O)(C#N)[CH]Cl + [H]; 4.334
ethyl: CCCC(O)(C#N)C(=O)OC; CC[CH]C(O)(C#N)C(=O)OC + [H]; 4.403
carboxymethyl: COC(=O)C(O)(C#N)CCC(=O)O; COC(=O)C(O)(C#N)[CH]CC(=O)O + [H]; 4.445
H: COC(=O)C(C)(O)C#N; [CH2]C(O)(C#N)C(=O)OC + [H]; 4.524